# Geometry and vibrations, calculated (gas phase, Å, at the energy minimum)

## C[C@H]1CCC[C@@H]1CC[C@@H](NO)[C@H]1CCCC[C@H]2OCCC[C@H]2C1, C20H37NO2

Vibrational wavenumbers, cm⁻¹: 13, 25, 35, 50, 57, 66, 100, 104, 113, 122, 144, 164, 194, 207, 217, 228, 233, 246, 275, 290, 308, 318, 326, 329, 364, 375, 391, 433, 444, 456, 479, 490, 508, 514, 536, 546, 574, 621, 640, 676, 728, 750, 772, 790, 829, 840, 865, 871, 875, 886, 891, 906, 913, 922, 926, 943, 960, 965, 970, 977, 991, 1016, 1024, 1037, 1038, 1043, 1049, 1054, 1071, 1094, 1104, 1108, 1115, 1120, 1129, 1136, 1146, 1156, 1162, 1172, 1179, 1190, 1194, 1219, 1222, 1225, 1245, 1247, 1251, 1259, 1275, 1276, 1290, 1301, 1306, 1310, 1322, 1322, 1331, 1333, 1333, 1336, 1350, 1352, 1355, 1364, 1368, 1373, 1381, 1385, 1386, 1388, 1396, 1399, 1401, 1408, 1413, 1414, 1417, 1420, 1429, 1480, 1482, 1487, 1491, 1491, 1494, 1496, 1497, 1498, 1502, 1509, 1510, 1514, 1517, 1521, 1522, 2943, 2974, 2982, 2990, 2999, 3006, 3013, 3014, 3016, 3018, 3025, 3029, 3032, 3033, 3037, 3040, 3043, 3051, 3054, 3055, 3059, 3061, 3063, 3070, 3077, 3079, 3086, 3088, 3090, 3093, 3098, 3102, 3102, 3106, 3110, 3494, 3839
Zero-point energy: 1459 kJ/mol
Entropy at 298.15 K (vibrations below 60 cm^-1 counted as 60): 670.4 J/(mol K)
Rotational constants (GHz): 0.371, 0.140, 0.112

60
C20H37NO2
O -0.02 1.17 4.25
H 0.59 -2.30 -2.37
H 2.39 -0.88 -0.68
H -1.35 1.59 -4.94
H -2.76 1.18 1.57
H 1.32 -0.77 3.67
H 1.44 0.57 -0.46
C 1.69 0.00 -2.52
C 0.51 0.73 -3.14
C 1.25 -2.08 1.44
O -0.92 -3.08 -1.44
H 1.89 -3.38 3.00
C -2.30 1.12 2.55
H 1.54 -0.70 -5.40
H 0.81 0.34 -6.61
C 0.26 -1.18 -0.72
H -0.37 0.08 -3.12
H -0.99 -2.54 3.35
H 1.96 -1.32 1.78
H -1.68 2.09 5.04
H -0.34 3.13 4.53
H -0.86 2.68 2.17
C -0.45 2.97 -3.53
H 1.92 -0.90 -3.10
C 0.16 2.06 -2.44
C -0.92 2.26 4.26
H -0.78 0.59 0.64
H -1.92 -0.97 2.50
C 0.72 -0.01 -5.58
C 0.42 -1.13 4.18
C 1.50 -0.35 -1.04
H -0.28 2.75 -5.71
H 0.67 -1.14 5.25
H 0.08 -3.24 4.52
H -0.63 -0.67 -1.10
H 0.58 0.51 1.73
C 0.71 1.14 -4.60
H -1.46 3.29 -3.28
H 0.48 -3.95 2.15
H -0.22 -0.58 -5.51
H -2.32 3.24 2.97
H -1.45 -0.22 4.72
H 1.67 1.68 -4.67
C -0.65 -0.07 3.98
H -0.52 1.90 -1.59
C 0.94 -3.05 2.57
N 0.39 -2.48 -1.39
C -0.42 2.14 -4.82
C -1.61 2.42 2.92
H 0.15 3.87 -3.64
H 1.77 -2.65 0.66
H 2.57 0.64 -2.61
H 1.07 2.50 -2.03
H -0.82 -2.04 0.87
C 0.05 -1.38 0.79
C -1.32 -0.06 2.59
H -3.10 0.93 3.27
C 0.04 -2.53 3.69
C -0.32 -0.02 1.42
H -0.77 -3.93 -1.03

## C#CCc1nsc(C(=O)c2nnno2)c1C(F)(F)F, C9H3F3N4O2S

Vibrational wavenumbers, cm⁻¹: 20, 32, 46, 60, 74, 105, 112, 158, 165, 196, 222, 270, 277, 284, 316, 338, 377, 403, 439, 464, 520, 560, 572, 590, 633, 654, 668, 676, 694, 710, 727, 769, 792, 813, 855, 950, 962, 973, 983, 1035, 1054, 1098, 1172, 1196, 1211, 1224, 1300, 1334, 1386, 1415, 1418, 1465, 1476, 1555, 1576, 1744, 2185, 3076, 3125, 3463
Zero-point energy: 317 kJ/mol
Entropy at 298.15 K (vibrations below 60 cm^-1 counted as 60): 548.7 J/(mol K)
Rotational constants (GHz): 0.725, 0.228, 0.189

22
C9H3F3N4O2S
N -2.57 2.45 3.79
C -0.91 1.95 2.60
N -2.17 1.68 2.72
C -0.59 -1.12 -1.11
F 1.47 0.29 -2.43
C 0.99 -2.63 -2.23
C 2.02 -3.23 -2.09
H -1.09 -2.58 -2.53
H 2.93 -3.76 -1.97
O -0.47 2.82 3.49
O 1.21 1.72 1.64
C -0.27 -1.89 -2.36
C -0.47 0.38 0.64
S -1.87 -0.57 0.89
C 0.13 -0.04 -0.53
H -0.21 -1.22 -3.22
F 1.28 1.93 -1.07
N -1.67 -1.49 -0.43
F 2.48 0.22 -0.53
C 0.05 1.37 1.60
C 1.35 0.60 -1.14
N -1.62 3.12 4.25